Computed conformers of CC(=O)N[C@@H]1C(=O)OC[C@@H]1c1ccccc1 (isolated molecules, atoms numbered as in the SMILES, hydrogens last, ±0.1 kcal/mol)

conformer: shape, relative energy (kcal/mol)
1: C1-C2-N4-C5 -178°; C2-N4-C5-C6 -176°; C9-C10-C11-C12 -33°, 0.00
2: C1-C2-N4-C5 178°; C2-N4-C5-C6 -174°; C9-C10-C11-C12 -31°, 0.01
3: C1-C2-N4-C5 -175°; C2-N4-C5-C6 45°; C9-C10-C11-C12 137°, 3.77
4: C1-C2-N4-C5 -179°; C2-N4-C5-C6 -132°; C9-C10-C11-C12 17°, 5.87
5: C1-C2-N4-C5 -15°; C2-N4-C5-C6 -77°; C9-C10-C11-C12 149°, 5.96